Conformers, computed (isolated molecules, atoms numbered as in the SMILES, hydrogens last, machine-learned potential, ±0.004 eV)

NNCO[C@H]1CCN(CO)CO1:

conformer: shape | ΔE (eV)
- 1: H13-N1-N2-C3 26°; N1-N2-C3-O4 -50°; N2-C3-O4-C5 -64°; C3-O4-C5-C6 -180°; C7-N8-C9-O10 -64°; O4 on C5 equatorial; C9 on N8 equatorial | 0.000
- 2: H13-N1-N2-C3 -160°; N1-N2-C3-O4 -66°; N2-C3-O4-C5 180°; C3-O4-C5-C6 172°; C7-N8-C9-O10 -58°; hydrogen bond O10-H···O12 2.25 Å | 0.019
- 3: H13-N1-N2-C3 -162°; N1-N2-C3-O4 -67°; N2-C3-O4-C5 -177°; C3-O4-C5-C6 173°; C7-N8-C9-O10 -64°; O4 on C5 equatorial; C9 on N8 equatorial | 0.059
- 4: H13-N1-N2-C3 -160°; N1-N2-C3-O4 -65°; N2-C3-O4-C5 179°; C3-O4-C5-C6 173°; C7-N8-C9-O10 67° | 0.077
- 5: H13-N1-N2-C3 33°; N1-N2-C3-O4 -178°; N2-C3-O4-C5 -74°; C3-O4-C5-C6 171°; C7-N8-C9-O10 -66°; O4 on C5 equatorial; C9 on N8 equatorial | 0.112

NNCO[C@H]1NCO[C@H]2SCO[C@@]21S(=O)(=O)c1ncc[nH]1:

- 1: H22-N1-N2-C3 -85°; N1-N2-C3-O4 -62°; N2-C3-O4-C5 -177°; C3-O4-C5-N6 163°; O12-C13-S14-O15 -33°; O4 on C5 equatorial; S10 on C9 equatorial; O12 on C13 equatorial; S14 on C13 axial; hydrogen bond N6-H···O16 2.09 Å | 0.000
- 2: H22-N1-N2-C3 79°; N1-N2-C3-O4 -62°; N2-C3-O4-C5 162°; C3-O4-C5-N6 72°; O12-C13-S14-O15 31°; O4 on C5 equatorial; S10 on C9 equatorial; O12 on C13 equatorial; S14 on C13 axial | 0.052
- 3: H22-N1-N2-C3 -88°; N1-N2-C3-O4 -54°; N2-C3-O4-C5 -84°; C3-O4-C5-N6 67°; O12-C13-S14-O15 48°; O4 on C5 equatorial; S10 on C9 equatorial; O12 on C13 equatorial; S14 on C13 axial; hydrogen bond N6-H···O16 2.14 Å | 0.094
- 4: H22-N1-N2-C3 -144°; N1-N2-C3-O4 -54°; N2-C3-O4-C5 -96°; C3-O4-C5-N6 42°; O12-C13-S14-O15 -157°; hydrogen bond N1-H···O15 2.09 Å | 0.107

NNCOc1nc(NN)nn1CCC[C@]12CCC[C@H]1CCO2:

- 1: H23-N1-N2-C3 -154°; N1-N2-C3-O4 -61°; N2-C3-O4-C5 -67°; C3-O4-C5-N6 1°; N6-C7-N8-N9 -163° | 0.000
- 2: H23-N1-N2-C3 -85°; N1-N2-C3-O4 -59°; N2-C3-O4-C5 172°; C3-O4-C5-N6 -1°; N6-C7-N8-N9 163° | 0.173
- 3: H23-N1-N2-C3 -86°; N1-N2-C3-O4 -56°; N2-C3-O4-C5 -71°; C3-O4-C5-N6 -1°; N6-C7-N8-N9 -30° | 0.197
- 4: H23-N1-N2-C3 30°; N1-N2-C3-O4 -56°; N2-C3-O4-C5 -73°; C3-O4-C5-N6 -1°; N6-C7-N8-N9 31° | 0.211
- 5: H23-N1-N2-C3 87°; N1-N2-C3-O4 -65°; N2-C3-O4-C5 -176°; C3-O4-C5-N6 0°; N6-C7-N8-N9 -31° | 0.226